**Enthalpies of isomers of C4H5ClO3 (computed, gas phase, 298.15 K, from a machine-learned potential, ±0.8 kJ/mol)**

isomer: enthalpy above the lowest of these (kJ/mol)
O=C1O[C@H](O)C[C@H]1Cl: 0
O=C1O[C@H](O)C[C@@H]1Cl: 3